Distorted molecules: computed positions (Å) and forces (eV/Å, ±0.009); atoms in the order of the SMILES, hydrogens last

O=C(O)C[C@@H]1CC[C@@H](c2ccco2)C1=O:

Energy above the relaxed shape: 0.944 eV

| atom | x (Å) | y (Å) | z (Å) | Fx (eV/Å) | Fy (eV/Å) | Fz (eV/Å) |
| --- | --- | --- | --- | --- | --- | --- |
| O1 | -1.401 | -2.577 | 0.250 | -0.056 | -0.027 | -0.005 |
| C2 | -2.495 | -2.137 | 0.006 | 0.059 | 0.018 | 0.004 |
| O3 | -3.616 | -2.870 | 0.118 | -0.032 | -0.050 | 0.018 |
| C4 | -2.794 | -0.731 | -0.438 | 0.003 | -0.028 | 0.011 |
| C5 | -1.537 | 0.066 | -0.726 | 0.047 | 0.057 | -0.040 |
| C6 | -0.628 | -0.411 | -1.860 | -0.014 | -0.003 | 0.009 |
| C7 | 0.742 | 0.164 | -1.484 | 0.057 | -0.364 | 0.092 |
| C8 | 0.818 | -0.038 | 0.035 | 0.792 | -3.029 | 0.629 |
| C9 | 1.807 | 0.812 | 0.743 | -0.065 | -0.435 | -0.153 |
| C10 | 1.759 | 1.628 | 1.825 | 0.015 | 0.039 | 0.069 |
| C11 | 3.079 | 2.166 | 1.980 | -0.031 | 0.030 | 0.030 |
| C12 | 3.824 | 1.634 | 0.983 | -0.060 | -0.042 | -0.031 |
| O13 | 3.067 | 0.802 | 0.215 | 0.026 | 0.039 | 0.004 |
| C14 | -0.621 | 0.157 | 0.491 | 0.140 | -0.382 | 0.033 |
| O15 | -1.002 | 0.368 | 1.615 | -0.004 | 0.050 | 0.037 |
| H16 | -3.344 | -3.740 | 0.437 | -0.006 | 0.031 | -0.015 |
| H17 | -3.358 | -0.262 | 0.370 | -0.008 | 0.011 | 0.009 |
| H18 | -3.456 | -0.773 | -1.302 | 0.001 | 0.005 | -0.010 |
| H19 | -1.833 | 1.102 | -0.930 | -0.007 | -0.013 | -0.002 |
| H20 | -0.580 | -1.499 | -1.868 | 0.013 | 0.008 | 0.007 |
| H21 | -0.970 | -0.075 | -2.837 | 0.003 | 0.013 | -0.001 |
| H22 | 1.566 | -0.313 | -2.008 | -0.006 | 0.028 | -0.011 |
| H23 | 0.778 | 1.233 | -1.706 | 0.004 | 0.025 | 0.061 |
| H24 | 1.089 | -1.416 | 0.287 | -0.884 | 4.028 | -0.727 |
| H25 | 0.894 | 1.802 | 2.439 | -0.002 | -0.001 | -0.002 |
| H26 | 3.422 | 2.854 | 2.733 | -0.009 | -0.010 | -0.012 |
| H27 | 4.851 | 1.737 | 0.690 | 0.022 | 0.000 | -0.001 |

Bond to hydrogen, length, relaxed length, force on H away from its neighbour:
O3–H16 0.966 0.966 -0.035
C4–H17 1.091 1.091 0.016
C4–H18 1.089 1.089 0.007
C5–H19 1.097 1.097 -0.010
C6–H20 1.089 1.089 -0.007
C6–H21 1.088 1.088 0.004
C7–H22 1.087 1.087 -0.012
C7–H23 1.092 1.092 0.012
C8–H24 1.427 1.098 -4.186
C10–H25 1.075 1.075 0.000
C11–H26 1.076 1.076 -0.018
C12–H27 1.073 1.073 0.021

N#Cc1ccc(/C(=C/Br)C2CC2)cc1:

Energy above the relaxed shape: 0.269 eV

| atom | x (Å) | y (Å) | z (Å) | Fx (eV/Å) | Fy (eV/Å) | Fz (eV/Å) |
| --- | --- | --- | --- | --- | --- | --- |
| N1 | 3.862 | -4.052 | -0.384 | -0.043 | 0.036 | 0.006 |
| C2 | 2.995 | -3.292 | -0.266 | 0.058 | -0.049 | -0.004 |
| C3 | 1.923 | -2.352 | -0.121 | -0.035 | 0.024 | -0.016 |
| C4 | 1.454 | -1.651 | -1.234 | 0.021 | -0.008 | 0.015 |
| C5 | 0.425 | -0.735 | -1.089 | -0.012 | 0.009 | 0.008 |
| C6 | -0.165 | -0.512 | 0.160 | 0.011 | 0.025 | -0.042 |
| C7 | -1.289 | 0.445 | 0.283 | -0.080 | 0.175 | 0.121 |
| C8 | -2.292 | 0.147 | 1.118 | -0.021 | -0.007 | 0.011 |
| Br9 | -3.794 | 1.247 | 1.352 | 0.007 | -0.014 | 0.005 |
| C10 | -1.305 | 1.668 | -0.568 | -0.014 | 0.950 | -0.067 |
| C11 | -0.037 | 2.432 | -0.827 | -0.926 | 0.535 | 0.091 |
| C12 | -1.133 | 3.080 | 0.045 | 3.552 | -4.929 | 2.351 |
| C13 | 0.323 | -1.211 | 1.268 | 0.007 | -0.002 | 0.009 |
| C14 | 1.355 | -2.127 | 1.134 | -0.001 | -0.004 | -0.021 |
| H15 | 1.899 | -1.826 | -2.202 | 0.004 | -0.005 | -0.006 |
| H16 | 0.068 | -0.190 | -1.950 | 0.001 | -0.003 | 0.005 |
| H17 | -2.340 | -0.762 | 1.696 | 0.000 | -0.001 | -0.005 |
| H18 | -2.034 | 1.652 | -1.369 | 0.055 | -0.109 | -0.081 |
| H19 | 0.866 | 2.061 | -0.365 | -0.037 | 0.153 | 0.154 |
| H20 | 0.098 | 2.869 | -1.805 | 0.051 | -0.124 | -0.084 |
| H21 | -0.887 | 3.019 | 1.135 | -0.474 | 0.419 | -1.102 |
| H22 | -1.678 | 3.839 | -0.287 | -2.120 | 2.922 | -1.368 |
| H23 | -0.094 | -1.019 | 2.247 | -0.004 | 0.005 | 0.007 |
| H24 | 1.732 | -2.660 | 1.994 | 0.000 | 0.001 | 0.015 |

Bond to hydrogen, length, relaxed length, force on H away from its neighbour:
C4–H15 1.080 1.080 0.008
C5–H16 1.080 1.080 -0.006
C8–H17 1.078 1.078 -0.002
C10–H18 1.083 1.083 0.024
C11–H19 1.080 1.080 -0.018
C11–H20 1.080 1.080 0.032
C12–H21 1.119 1.080 -1.200
C12–H22 0.992 1.078 3.860
C13–H23 1.081 1.081 0.009
C14–H24 1.080 1.080 0.011